Conformers (computed, gas phase, atoms numbered as in the SMILES, hydrogens last, ±0.004 eV)

**C(=N/c1ncsn1)/c1ccccc1**

| conformer | shape | ΔE (eV) |
| --- | --- | --- |
| 1 | C1-N2-C3-N4 -112°; N2-C1-C8-C9 28° | 0.000 |
| 2 | C1-N2-C3-N4 70°; N2-C1-C8-C9 -155° | 0.005 |

**CN(/C=C/S)CBr**

| conformer | shape | ΔE (eV) |
| --- | --- | --- |
| 1 | C1-N2-C3-C4 7°; C3-C4-S5-H13 -118°; C1-N2-C6-Br7 70° | 0.000 |
| 2 | C1-N2-C3-C4 148°; C3-C4-S5-H13 125°; C1-N2-C6-Br7 -73° | 0.007 |
| 3 | C1-N2-C3-C4 6°; C3-C4-S5-H13 9°; C1-N2-C6-Br7 70° | 0.055 |
| 4 | C1-N2-C3-C4 -142°; C3-C4-S5-H13 3°; C1-N2-C6-Br7 71° | 0.073 |

**O=C(O)N[C@@H](C(=O)O)c1ccc(F)cc1**

| conformer | shape | ΔE (eV) |
| --- | --- | --- |
| 1 | O1-C2-O3-H16 0°; O1-C2-N4-C5 -2°; C2-N4-C5-C6 161°; N4-C5-C6-O7 19°; C5-C6-O8-H19 -177° | 0.000 |
| 2 | O1-C2-O3-H16 -1°; O1-C2-N4-C5 12°; C2-N4-C5-C6 62°; N4-C5-C6-O7 27°; C5-C6-O8-H19 -178° | 0.034 |
| 3 | O1-C2-O3-H16 -1°; O1-C2-N4-C5 176°; C2-N4-C5-C6 169°; N4-C5-C6-O7 17°; C5-C6-O8-H19 -177° | 0.066 |
| 4 | O1-C2-O3-H16 1°; O1-C2-N4-C5 -168°; C2-N4-C5-C6 60°; N4-C5-C6-O7 25°; C5-C6-O8-H19 -177° | 0.110 |
| 5 | O1-C2-O3-H16 -1°; O1-C2-N4-C5 9°; C2-N4-C5-C6 158°; N4-C5-C6-O7 -8°; C5-C6-O8-H19 -9° | 0.129 |

**CCC(CBr)(OC)OC**

| conformer | shape | ΔE (eV) |
| --- | --- | --- |
| 1 | C1-C2-C3-C4 58°; C2-C3-C4-Br5 63°; C2-C3-O6-C7 -176°; C2-C3-O8-C9 -57° | 0.000 |
| 2 | C1-C2-C3-C4 51°; C2-C3-C4-Br5 54°; C2-C3-O6-C7 54°; C2-C3-O8-C9 -178° | 0.065 |
| 3 | C1-C2-C3-C4 -154°; C2-C3-C4-Br5 70°; C2-C3-O6-C7 -57°; C2-C3-O8-C9 -176° | 0.114 |
| 4 | C1-C2-C3-C4 -62°; C2-C3-C4-Br5 82°; C2-C3-O6-C7 176°; C2-C3-O8-C9 -56° | 0.131 |
| 5 | C1-C2-C3-C4 -70°; C2-C3-C4-Br5 162°; C2-C3-O6-C7 179°; C2-C3-O8-C9 60° | 0.162 |

**FC(F)(F)[C@@H]1c2ncncc2[C@@H]1/N=C/[C@@H]1CCCSC1**

| conformer | shape | ΔE (eV) |
| --- | --- | --- |
| 1 | F1-C2-C5-C6 47°; C11-C12-N13-C14 11°; N13-C14-C15-C16 119°; C14 on C15 equatorial | 0.000 |
| 2 | F1-C2-C5-C6 -72°; C11-C12-N13-C14 16°; N13-C14-C15-C16 11°; C14 on C15 equatorial | 0.029 |
| 3 | F1-C2-C5-C6 169°; C11-C12-N13-C14 10°; N13-C14-C15-C16 -125°; C14 on C15 equatorial | 0.040 |
| 4 | F1-C2-C5-C6 162°; C11-C12-N13-C14 132°; N13-C14-C15-C16 2°; C14 on C15 equatorial | 0.046 |
| 5 | F1-C2-C5-C6 163°; C11-C12-N13-C14 140°; N13-C14-C15-C16 -110°; C14 on C15 equatorial | 0.075 |

**FC(F)(F)[C@@H]1c2ncncc2[C@@H]1/N=C\[C@H]1CCCSC1**

| conformer | shape | ΔE (eV) |
| --- | --- | --- |
| 1 | F1-C2-C5-C6 169°; C11-C12-N13-C14 62°; N13-C14-C15-C16 126°; C14 on C15 equatorial | 0.000 |
| 2 | F1-C2-C5-C6 166°; C11-C12-N13-C14 170°; N13-C14-C15-C16 142°; C14 on C15 equatorial | 0.004 |
| 3 | F1-C2-C5-C6 -76°; C11-C12-N13-C14 83°; N13-C14-C15-C16 92°; C14 on C15 axial | 0.088 |
| 4 | F1-C2-C5-C6 -71°; C11-C12-N13-C14 -8°; N13-C14-C15-C16 99°; C14 on C15 equatorial | 0.089 |